Conformers, computed (isolated molecules, atoms numbered as in the SMILES, hydrogens last, machine-learned potential, ±0.1 kcal/mol)

C[C@H](O)Oc1cnc2cc(Cl)c(F)cc2c1N(CBr)C(F)F:

conformer	shape	energy above the lowest (kcal/mol)
1	C1-C2-O3-H27 -58°; C1-C2-O4-C5 168°; C2-O4-C5-C6 40°; C15-C16-N17-C18 -72°; C16-N17-C18-Br19 -71°	0.00
2	C1-C2-O3-H27 -46°; C1-C2-O4-C5 -155°; C2-O4-C5-C6 -33°; C15-C16-N17-C18 73°; C16-N17-C18-Br19 65°	0.40
3	C1-C2-O3-H27 -48°; C1-C2-O4-C5 -161°; C2-O4-C5-C6 -20°; C15-C16-N17-C18 -106°; C16-N17-C18-Br19 86°	4.38

CC(C)(C)[C@@H]1CC[C@H](C)CC1:

conformer	shape	energy above the lowest (kcal/mol)
1	C1-C2-C5-C6 -176°; C2 on C5 equatorial; C9 on C8 axial	0.00
2	C1-C2-C5-C6 50°; C2 on C5 axial; C9 on C8 equatorial	3.22
3	C1-C2-C5-C6 175°	3.71
4	C1-C2-C5-C6 72°	4.16

CC(C)(C)[C@@H]1CC[C@@H](C)CC1:

conformer	shape	energy above the lowest (kcal/mol)
1	C1-C2-C5-C6 -58°; C2 on C5 equatorial; C9 on C8 equatorial	0.00
2	C1-C2-C5-C6 -67°	5.87
3	C1-C2-C5-C6 -66°	6.82

CCC/C=N/CC(=O)O:

conformer	shape	energy above the lowest (kcal/mol)
1	C1-C2-C3-C4 65°; C2-C3-C4-N5 -119°; C4-N5-C6-C7 -138°; N5-C6-C7-O8 166°; C6-C7-O9-H20 3°; hydrogen bond O9-H···N5 1.96 Å	0.00
2	C1-C2-C3-C4 66°; C2-C3-C4-N5 -121°; C4-N5-C6-C7 -139°; N5-C6-C7-O8 167°; C6-C7-O9-H20 3°; hydrogen bond O9-H···N5 1.96 Å	0.00
3	C1-C2-C3-C4 -178°; C2-C3-C4-N5 -117°; C4-N5-C6-C7 -141°; N5-C6-C7-O8 168°; C6-C7-O9-H20 3°; hydrogen bond O9-H···N5 1.95 Å	0.01
4	C1-C2-C3-C4 -178°; C2-C3-C4-N5 -116°; C4-N5-C6-C7 140°; N5-C6-C7-O8 -167°; C6-C7-O9-H20 -3°; hydrogen bond O9-H···N5 1.96 Å	0.04
5	C1-C2-C3-C4 180°; C2-C3-C4-N5 0°; C4-N5-C6-C7 179°; N5-C6-C7-O8 -180°; C6-C7-O9-H20 0°; hydrogen bond O9-H···N5 1.91 Å	0.35

CCC/C=N\CC(=O)O:

conformer	shape	energy above the lowest (kcal/mol)
1	C1-C2-C3-C4 68°; C2-C3-C4-N5 -114°; C4-N5-C6-C7 -180°; N5-C6-C7-O8 -180°; C6-C7-O9-H20 0°; hydrogen bond O9-H···N5 1.91 Å	0.00
2	C1-C2-C3-C4 -180°; C2-C3-C4-N5 178°; C4-N5-C6-C7 178°; N5-C6-C7-O8 -180°; C6-C7-O9-H20 0°; hydrogen bond O9-H···N5 1.91 Å	0.04
3	C1-C2-C3-C4 66°; C2-C3-C4-N5 -134°; C4-N5-C6-C7 -176°; N5-C6-C7-O8 178°; C6-C7-O9-H20 1°; hydrogen bond O9-H···N5 1.91 Å	0.12
4	C1-C2-C3-C4 -68°; C2-C3-C4-N5 166°; C4-N5-C6-C7 175°; N5-C6-C7-O8 -178°; C6-C7-O9-H20 -1°; hydrogen bond O9-H···N5 1.91 Å	0.16
5	C1-C2-C3-C4 178°; C2-C3-C4-N5 102°; C4-N5-C6-C7 -176°; N5-C6-C7-O8 178°; C6-C7-O9-H20 1°; hydrogen bond O9-H···N5 1.90 Å	0.21

COC(=N)CCCO:

conformer	shape	energy above the lowest (kcal/mol)
1	C1-O2-C3-N4 0°; O2-C3-C5-C6 -75°; C3-C5-C6-C7 -59°; C5-C6-C7-O8 -57°; C6-C7-O8-H19 178°	0.00
2	C1-O2-C3-N4 -2°; O2-C3-C5-C6 -74°; C3-C5-C6-C7 -61°; C5-C6-C7-O8 76°; C6-C7-O8-H19 -72°; hydrogen bond O8-H···N4 2.30 Å	0.49
3	C1-O2-C3-N4 0°; O2-C3-C5-C6 -75°; C3-C5-C6-C7 -63°; C5-C6-C7-O8 -58°; C6-C7-O8-H19 -70°	0.58
4	C1-O2-C3-N4 0°; O2-C3-C5-C6 -66°; C3-C5-C6-C7 178°; C5-C6-C7-O8 61°; C6-C7-O8-H19 180°	0.76
5	C1-O2-C3-N4 0°; O2-C3-C5-C6 -99°; C3-C5-C6-C7 67°; C5-C6-C7-O8 66°; C6-C7-O8-H19 -170°	1.58